Heats of reaction, calculated (gas phase, 298.15 K, from a machine-learned potential, ±3 kJ/mol):

reaction: reaction enthalpy (kJ/mol)
- CCCC(=O)C(O)c1ccc(Cl)cc1 + C → CC(O)c1ccc(Cl)cc1 + CCCC=O: 44
- CN(C)C(O)C(=O)CCF + ClCl → CN(C)C(O)C(=O)C(Cl)CF + Cl: -103
- COC(=O)C(O)C(=O)Cc1ccc(Cl)cc1 + [H][H] → COC(=O)C(O)C(O)Cc1ccc(Cl)cc1: -78
- COC(=O)C(O)C(C)=O + O → CC(=O)C(O)C(=O)O + CO: 10
- COC(=O)CC(=O)C(O)CC#N + [H][H] → COC(=O)CC(O)C(O)CC#N: -72
- COC(O)C(=O)CB(O)O + CN → CN=C(CB(O)O)C(O)OC + O: 1